Computed bond strengths (gas phase, 298.15 K, machine-learned potential, ±0.6 kcal/mol):

O=[N+]([O-])c1ccc2nc(S)[nH]c2c1

{"bond": "C-S", "radicals_formed": "O=[N+]([O-])c1ccc2n[c][nH]c2c1 + sulfanyl radical, [SH]", "bond_dissociation_enthalpy_kcal_per_mol": 92.5}
{"bond": "C-H", "radicals_formed": "O=[N+]([O-])c1[c]cc2nc(S)[nH]c2c1 + hydrogen atom, [H]", "bond_dissociation_enthalpy_kcal_per_mol": 115.7}
{"bond": "C-H", "radicals_formed": "O=[N+]([O-])c1c[c]c2nc(S)[nH]c2c1 + hydrogen atom, [H]", "bond_dissociation_enthalpy_kcal_per_mol": 115.5}
{"bond": "S-H", "radicals_formed": "O=[N+]([O-])c1ccc2nc([S])[nH]c2c1 + hydrogen atom, [H]", "bond_dissociation_enthalpy_kcal_per_mol": 81.2}
{"bond": "N-H", "radicals_formed": "O=[N+]([O-])c1ccc2c(c1)[N]C(S)=N2 + hydrogen atom, [H]", "bond_dissociation_enthalpy_kcal_per_mol": 96.6}
{"bond": "C-H", "radicals_formed": "O=[N+]([O-])c1[c]c2[nH]c(S)nc2cc1 + hydrogen atom, [H]", "bond_dissociation_enthalpy_kcal_per_mol": 116.4}
{"bond": "C-N", "radicals_formed": "O=[N+][O-] + Sc1nc2cc[c]cc2[nH]1", "bond_dissociation_enthalpy_kcal_per_mol": 74.9}

O=[N+]([O-])c1ccc2nc[nH]c2c1

{"bond": "C-H", "radicals_formed": "O=[N+]([O-])c1[c]cc2nc[nH]c2c1 + hydrogen atom, [H]", "bond_dissociation_enthalpy_kcal_per_mol": 115.7}
{"bond": "C-H", "radicals_formed": "O=[N+]([O-])c1c[c]c2nc[nH]c2c1 + hydrogen atom, [H]", "bond_dissociation_enthalpy_kcal_per_mol": 115.4}
{"bond": "C-H", "radicals_formed": "O=[N+]([O-])c1ccc2n[c][nH]c2c1 + hydrogen atom, [H]", "bond_dissociation_enthalpy_kcal_per_mol": 116.4}
{"bond": "N-H", "radicals_formed": "O=[N+]([O-])c1ccc2c(c1)[N]C=N2 + hydrogen atom, [H]", "bond_dissociation_enthalpy_kcal_per_mol": 103.1}
{"bond": "C-H", "radicals_formed": "O=[N+]([O-])c1[c]c2[nH]cnc2cc1 + hydrogen atom, [H]", "bond_dissociation_enthalpy_kcal_per_mol": 116.1}
{"bond": "C-N", "radicals_formed": "O=[N+][O-] + [c]1ccc2nc[nH]c2c1", "bond_dissociation_enthalpy_kcal_per_mol": 74.7}

O=[N+]([O-])c1nc2ccc(-c3ccccc3)cc2[nH]1

{"bond": "C-C", "radicals_formed": "O=[N+]([O-])c1nc2cc[c]cc2[nH]1 + phenyl radical, [c]1ccccc1", "bond_dissociation_enthalpy_kcal_per_mol": 118.6}
{"bond": "C-H", "radicals_formed": "O=[N+]([O-])c1nc2[c]cc(-c3ccccc3)cc2[nH]1 + hydrogen atom, [H]", "bond_dissociation_enthalpy_kcal_per_mol": 115.2}
{"bond": "C-H", "radicals_formed": "O=[N+]([O-])c1nc2c[c]c(-c3ccccc3)cc2[nH]1 + hydrogen atom, [H]", "bond_dissociation_enthalpy_kcal_per_mol": 113.2}
{"bond": "C-H", "radicals_formed": "O=[N+]([O-])c1nc2ccc(-c3[c]cccc3)cc2[nH]1 + hydrogen atom, [H]", "bond_dissociation_enthalpy_kcal_per_mol": 112.5}
{"bond": "C-H", "radicals_formed": "O=[N+]([O-])c1nc2ccc(-c3c[c]ccc3)cc2[nH]1 + hydrogen atom, [H]", "bond_dissociation_enthalpy_kcal_per_mol": 112.8}
{"bond": "C-H", "radicals_formed": "O=[N+]([O-])c1nc2ccc(-c3cc[c]cc3)cc2[nH]1 + hydrogen atom, [H]", "bond_dissociation_enthalpy_kcal_per_mol": 113.1}
{"bond": "C-H", "radicals_formed": "O=[N+]([O-])c1nc2ccc(-c3ccccc3)[c]c2[nH]1 + hydrogen atom, [H]", "bond_dissociation_enthalpy_kcal_per_mol": 114.3}
{"bond": "N-H", "radicals_formed": "O=[N+]([O-])C1=Nc2ccc(-c3ccccc3)cc2[N]1 + hydrogen atom, [H]", "bond_dissociation_enthalpy_kcal_per_mol": 100.3}
{"bond": "C-N", "radicals_formed": "O=[N+][O-] + [c]1nc2ccc(-c3ccccc3)cc2[nH]1", "bond_dissociation_enthalpy_kcal_per_mol": 72.0}

O=[N+]([O-])c1nc2ccc(Br)cc2[nH]1

{"bond": "C-Br", "radicals_formed": "O=[N+]([O-])c1nc2cc[c]cc2[nH]1 + bromine atom, [Br]", "bond_dissociation_enthalpy_kcal_per_mol": 81.7}
{"bond": "C-H", "radicals_formed": "O=[N+]([O-])c1nc2[c]cc(Br)cc2[nH]1 + hydrogen atom, [H]", "bond_dissociation_enthalpy_kcal_per_mol": 115.5}
{"bond": "C-H", "radicals_formed": "O=[N+]([O-])c1nc2c[c]c(Br)cc2[nH]1 + hydrogen atom, [H]", "bond_dissociation_enthalpy_kcal_per_mol": 114.6}
{"bond": "C-H", "radicals_formed": "O=[N+]([O-])c1nc2ccc(Br)[c]c2[nH]1 + hydrogen atom, [H]", "bond_dissociation_enthalpy_kcal_per_mol": 115.5}
{"bond": "N-H", "radicals_formed": "O=[N+]([O-])C1=Nc2ccc(Br)cc2[N]1 + hydrogen atom, [H]", "bond_dissociation_enthalpy_kcal_per_mol": 104.8}
{"bond": "C-N", "radicals_formed": "O=[N+][O-] + Brc1ccc2n[c][nH]c2c1", "bond_dissociation_enthalpy_kcal_per_mol": 71.4}